Conformers, computed (isolated molecules, atoms numbered as in the SMILES, hydrogens last, machine-learned potential, ±0.1 kcal/mol)

C[C@@H](CCO)OC(=O)C[C@H]1CO1

| conformer | shape | ΔE (kcal/mol) |
| --- | --- | --- |
| 1 | C1-C2-C3-C4 178°; C2-C3-C4-O5 -87°; C3-C4-O5-H21 87°; C1-C2-O6-C7 81°; C2-O6-C7-O8 -2°; hydrogen bond O5-H···O12 1.99 Å | 0.00 |
| 2 | C1-C2-C3-C4 -176°; C2-C3-C4-O5 60°; C3-C4-O5-H21 69°; C1-C2-O6-C7 81°; C2-O6-C7-O8 -2° | 1.91 |
| 3 | C1-C2-C3-C4 -69°; C2-C3-C4-O5 -55°; C3-C4-O5-H21 -52°; C1-C2-O6-C7 157°; C2-O6-C7-O8 -3° | 1.96 |
| 4 | C1-C2-C3-C4 -69°; C2-C3-C4-O5 -55°; C3-C4-O5-H21 -54°; C1-C2-O6-C7 158°; C2-O6-C7-O8 0° | 2.15 |
| 5 | C1-C2-C3-C4 -177°; C2-C3-C4-O5 -180°; C3-C4-O5-H21 -64°; C1-C2-O6-C7 83°; C2-O6-C7-O8 1° | 2.50 |

N#Cc1ccc([C@@H](CN)CC=O)cc1

| conformer | shape | ΔE (kcal/mol) |
| --- | --- | --- |
| 1 | C5-C6-C7-C8 107°; C6-C7-C8-N9 173°; C7-C8-N9-H20 65°; C6-C7-C10-C11 157°; C7-C10-C11-O12 -35° | 0.00 |
| 2 | C5-C6-C7-C8 125°; C6-C7-C8-N9 -57°; C7-C8-N9-H20 -59°; C6-C7-C10-C11 71°; C7-C10-C11-O12 9° | 0.38 |
| 3 | C5-C6-C7-C8 -58°; C6-C7-C8-N9 77°; C7-C8-N9-H20 -162°; C6-C7-C10-C11 176°; C7-C10-C11-O12 100° | 1.02 |
| 4 | C5-C6-C7-C8 111°; C6-C7-C8-N9 -62°; C7-C8-N9-H20 70°; C6-C7-C10-C11 168°; C7-C10-C11-O12 121° | 1.22 |
| 5 | C5-C6-C7-C8 -72°; C6-C7-C8-N9 -173°; C7-C8-N9-H20 76°; C6-C7-C10-C11 62°; C7-C10-C11-O12 -130° | 1.57 |